Relaxed molecules: computed positions (Å); atoms in no particular order

{"atoms": ["O", "C", "C", "H", "H", "H", "H", "H", "H", "C", "C", "C", "C", "H", "H", "C", "C"],
 "positions": [[3.025, -2.712, 1.546], [1.18, -1.481, 0.716], [-1.856, 3.185, -1.194], [1.321, -1.875, -0.282], [-1.753, 0.162, 0.534], [1.932, -1.531, 2.758], [0.762, 1.264, -0.82], [0.041, -0.905, -1.759], [0.136, -0.292, 2.066], [-0.733, -0.264, -1.365], [2.113, -1.94, 1.749], [-1.139, 2.228, -1.034], [-0.777, -0.027, 0.11], [-1.676, -0.302, -1.887], [-2.482, 4.03, -1.335], [0.205, -0.619, 1.033], [-0.302, 1.078, -0.836]]}

SMILES: C#C[C@@H]1C[C@H]1/C=C/C=O

---

{"atoms": ["C", "O", "F", "C", "H", "H", "C", "C", "H", "C", "H", "H", "H", "H", "C", "C", "H", "C", "H", "C", "C", "O", "H", "F", "C", "H", "H", "C", "H", "H", "C"],
 "positions": [[-1.17, -1.65, 2.768], [2.321, 2.813, -2.617], [-0.281, 0.301, 3.754], [-2.158, -1.647, 3.659], [3.871, 2.388, -1.305], [-0.096, -3.301, 1.922], [-1.892, -0.486, -0.865], [1.641, 0.761, -1.496], [-2.858, -0.15, -1.219], [-0.74, 0.298, -1.307], [-0.201, 0.027, 1.787], [2.655, 0.452, -1.294], [-2.241, -0.867, 4.4], [-2.005, 1.789, -2.198], [3.669, 2.462, -2.374], [0.593, -0.054, -1.074], [4.267, 3.26, -2.802], [-0.997, -2.723, 1.733], [-2.869, -2.018, 0.217], [-0.983, 1.497, -1.997], [1.372, 1.949, -2.168], [-0.81, -2.159, 0.437], [-1.861, -3.393, 1.737], [1.1, -1.093, 2.783], [-1.928, -1.555, -0.061], [3.924, 1.517, -2.856], [-2.897, -2.435, 3.662], [0.048, 2.312, -2.422], [0.821, -0.976, -0.564], [-0.146, 3.235, -2.95], [-0.15, -0.551, 2.708]]}

SMILES: C=C(CO/C=C\c1ccc(OC)cc1)C(F)F

---

{"atoms": ["C", "H", "H", "O", "H", "H", "O", "H", "H", "H", "C", "C", "C", "H", "C", "C", "H", "C", "C", "C", "H", "O", "H", "O", "P"],
 "positions": [[0.956, 1.372, 1.778], [1.468, 0.505, -2.075], [2.127, 0.581, 0.16], [0.477, -1.791, -0.867], [-2.194, 2.576, 1.476], [-0.301, -0.662, 1.361], [1.431, -2.765, 1.142], [1.702, -3.686, 1.129], [-1.784, 1.961, -0.874], [-1.135, -2.313, -2.088], [-0.494, -0.29, -2.383], [-1.244, 2.148, 1.191], [-1.009, 1.805, -0.135], [-0.447, 2.184, 3.188], [-0.474, -1.498, -1.831], [1.186, 1.032, 0.445], [1.723, 1.193, 2.518], [0.431, 0.824, -1.959], [-0.263, 1.928, 2.154], [0.207, 1.241, -0.524], [0.283, 1.682, -2.613], [-0.731, -3.8, 0.208], [-1.22, -0.116, -3.164], [-0.726, -1.53, 1.319], [0.027, -2.585, 0.439]]}

SMILES: O=P(O)(O)O/C=C\Cc1ccccc1

---

{"atoms": ["H", "H", "H", "H", "O", "C", "H", "H", "C", "H", "N", "O", "H", "H", "C", "C", "C", "C", "O"],
 "positions": [[0.941, 1.033, -0.413], [-1.476, 1.113, -1.506], [-1.943, 0.318, 3.027], [-1.534, 2.02, 3.347], [-0.936, 2.242, 0.863], [-0.578, -0.839, -1.924], [-0.314, 0.732, 3.541], [1.97, -2.18, -2.169], [0.569, -1.126, -0.937], [0.333, -1.938, -0.253], [-0.886, 0.332, -1.27], [-1.015, -1.363, -2.911], [2.713, -1.339, -0.804], [2.159, -0.43, -2.216], [-1.166, 1.078, 2.96], [1.937, -1.276, -1.565], [-0.771, 1.251, 1.527], [0.201, 0.241, -0.33], [-0.202, 0.13, 1.033]]}

SMILES: CC(=O)O[C@@H]1NC(=O)[C@H]1C

---

{"atoms": ["C", "N", "H", "H", "H", "C", "H", "H", "N", "H", "C", "H", "C", "C", "O", "H", "C", "C"],
 "positions": [[-1.477, 0.062, 0.183], [2.204, -1.918, -0.734], [-1.045, -1.842, -1.612], [0.22, 2.033, 0.005], [-1.091, 3.233, 0.215], [-0.191, -0.56, -0.101], [3.088, -0.77, 0.723], [1.096, -2.969, -2.11], [-1.694, 1.306, 0.544], [-0.355, 2.477, 1.638], [1.006, -0.285, 0.567], [-2.382, -0.519, 0.087], [2.156, -0.976, 0.211], [-0.149, -1.567, -1.071], [-2.852, 1.741, 0.829], [1.049, 0.429, 1.375], [1.053, -2.2, -1.351], [-0.637, 2.326, 0.6]]}

SMILES: C/[N+]([O-])=C\c1ccncc1

---

{"atoms": ["H", "O", "C", "N", "O", "H", "H", "C", "H", "C", "H", "H", "H", "B", "O", "H", "C", "O"],
 "positions": [[1.057, 1.815, -0.797], [1.137, -2.064, -0.936], [-0.317, 1.611, 0.889], [0.259, 0.612, 1.629], [-1.565, -0.282, -0.981], [-0.088, 0.147, -2.28], [0.406, 0.56, 2.623], [-0.627, 0.657, -1.484], [0.851, -2.971, -1.06], [0.981, -0.003, 0.49], [-2.198, 0.191, -0.436], [-1.13, 1.529, -1.908], [2.063, 0.125, 0.56], [0.6, -1.51, 0.183], [-1.069, 2.508, 1.17], [-0.552, -1.749, 1.718], [0.335, 1.1, -0.406], [-0.141, -2.275, 1.029]]}

SMILES: O=C1N[C@@H](B(O)O)[C@H]1CO